Enthalpies of isomers (calculated, gas phase, 298.15 K, ±0.01 eV)

**C11H14O2**

isomer	ΔH relative to the lowest isomer listed (eV)
C#CC[C@H](C=C)C[C@@H](C=C)C(=O)O	0.000
C#CC[C@H](C=C)C[C@H](C=C)C(=O)O	0.026

**C11H10O3S**

isomer	ΔH relative to the lowest isomer listed (eV)
C=C/C=C(\OC(C)=O)C(=O)c1cccs1	0.000
C=C/C=C(/OC(C)=O)C(=O)c1cccs1	0.097

**C10H20NOP**

isomer	ΔH relative to the lowest isomer listed (eV)
C=C[C@H]1CC[C@@H](P(C)C)C[C@@H]1NO	0.000
C=C[C@H]1CC[C@H](P(C)C)C[C@@H]1NO	0.001
C=C[C@H]1CC[C@H](P(C)C)C[C@H]1NO	0.012
C=C[C@H]1CC[C@@H](P(C)C)C[C@H]1NO	0.025

**C12H13FO**

isomer	ΔH relative to the lowest isomer listed (eV)
O=C(/C=C/CF)CCc1ccccc1	0.000
O=C(/C=C\CF)CCc1ccccc1	0.021